Electron affinities of radicals, computed (isolated molecules, 298.15 K, ±0.02 eV):

radical: anion, electron affinity (eV)
[NH]Cc1nc(C=O)cs1: [NH-]Cc1nc(C=O)cs1, 1.716